Acidities of CSc1nc[nH]c1P(C)C, computed (gas phase, 298.15 K, ±2 kJ/mol):

| ion formed | atom | deprotonation enthalpy (kJ/mol) |
| --- | --- | --- |
| CSc1nc[n-]c1P(C)C | N | 1420 |